## Reaction enthalpies from bond strengths, computed (isolated molecules, 298.15 K, bond dissociation enthalpies in kJ/mol, ±1.8 kJ/mol)

CCCSCN + O → NCSCO + CC
Broken: C-C in CCCSCN 338.6, O-H in O 496.4
Formed: C-O in NCSCO 372.4, C-H in CC 422.8
ΔH = 835.0 - 795.2 = 39.8 kJ/mol